Computed electron affinities of radicals (gas phase, 298.15 K, machine-learned potential, ±3 kJ/mol):

radical                                      anion                                        electron affinity (kJ/mol)
Cc1ccc(CS(C)(=O)=O)c(N[NH])c1N(C)C           Cc1ccc(CS(C)(=O)=O)c(N[NH-])c1N(C)C          108.1
Cc1ccc(CSC2Cc3cccnc32)c(C)c1C[NH]            Cc1ccc(CSC2Cc3cccnc32)c(C)c1C[NH-]           117.8
Cc1ccc(COc2ccccc2C[NH])nc1Oc1ccccc1          Cc1ccc(COc2ccccc2C[NH-])nc1Oc1ccccc1         123.0
Cc1ccc(CS(C)(=O)=O)c([N]N)c1N(C)C            Cc1ccc(CS(C)(=O)=O)c([N-]N)c1N(C)C           154.7
CC1=CC=C(CSc2cccc3ccccc23)[N]1               Cc1ccc(CSc2cccc3ccccc23)[n-]1                220.1
Cc1ccc([CH]S(C)(=O)=O)c(NN)c1N(C)C           Cc1ccc([CH-]S(C)(=O)=O)c(NN)c1N(C)C          222.4
[CH2]S(=O)(=O)Cc1ccc(C)c(N(C)C)c1NN          [CH2-]S(=O)(=O)Cc1ccc(C)c(N(C)C)c1NN         236.6
Cc1ccc(Cc2[nH]cnc2C([O])=O)c(C(=O)O)c1C=NO   Cc1ccc(Cc2[nH]cnc2C(=O)[O-])c(C(=O)O)c1C=NO  331.8
Cc1ccc(CC2=C(C(=O)O)N=C[N]2)c(C(=O)O)c1C=NO  Cc1ccc(Cc2[n-]cnc2C(=O)O)c(C(=O)O)c1C=NO     360.9
Cc1ccc(Cc2[nH]cnc2C(=O)O)c(C([O])=O)c1C=NO   Cc1ccc(Cc2[nH]cnc2C(=O)O)c(C(=O)[O-])c1C=NO  452.3